## Calculated bond dissociation enthalpy by substituent (isolated molecules, 298.15 K, from a machine-learned potential, ±0.02 eV)

substituent: molecule; product; bond dissociation enthalpy (eV)
- nitro: COCCC(=S)[N+](=O)[O-]; [CH2]COC + O=[N+]([O-])[C]=S; 3.915
- chloro: COCCC(=S)Cl; [CH2]COC + S=[C]Cl; 3.761
- ethyl: CCC(=S)CCOC; CC[C]=S + [CH2]COC; 3.699
- dimethylamino: COCCC(=S)N(C)C; [CH2]COC + CN(C)[C]=S; 3.588
- silyl: COCCC([SiH3])=S; [CH2]COC + [SiH3][C]=S; 3.404
- phenoxy: COCCC(=S)Oc1ccccc1; [CH2]COC + S=[C]Oc1ccccc1; 3.892
- fluoromethyl: COCCC(=S)CF; [CH2]COC + FC[C]=S; 3.666
- trifluoromethyl: COCCC(=S)C(F)(F)F; [CH2]COC + FC(F)(F)[C]=S; 3.788

- methoxy: COCC(OC(C)=O)c1ccccc1; COC[C](OC(C)=O)c1ccccc1 + [H]; 3.897
- mercapto: CC(=O)OC(CS)c1ccccc1; CC(=O)O[C](CS)c1ccccc1 + [H]; 3.844
- methylthio: CSCC(OC(C)=O)c1ccccc1; CSC[C](OC(C)=O)c1ccccc1 + [H]; 3.828
- dimethylamino: CC(=O)OC(CN(C)C)c1ccccc1; CC(=O)O[C](CN(C)C)c1ccccc1 + [H]; 3.816
- bromo: CC(=O)OC(CBr)c1ccccc1; CC(=O)O[C](CBr)c1ccccc1 + [H]; 3.774
- methylsulfonyl: CC(=O)OC(CS(C)(=O)=O)c1ccccc1; CC(=O)O[C](CS(C)(=O)=O)c1ccccc1 + [H]; 3.786
- H: CC(=O)OC(C)c1ccccc1; C[C](OC(C)=O)c1ccccc1 + [H]; 3.839